Geometry and vibrations (computed, gas phase, Å, at the energy minimum)

**CP(C)[C@@H]1[C@H]2COCC[C@@H]2[C@H]1[C@](O)(OCc1ncco1)S(C)(=O)=O, C15H24NO6PS**

Harmonic vibrations (cm^-1): 20, 29, 34, 45, 57, 68, 81, 96, 105, 108, 123, 174, 176, 189, 198, 204, 210, 229, 236, 244, 271, 278, 299, 312, 314, 316, 331, 345, 366, 389, 412, 473, 482, 491, 500, 518, 551, 570, 620, 626, 655, 687, 705, 730, 759, 770, 781, 789, 820, 828, 834, 873, 879, 889, 904, 924, 929, 940, 945, 962, 965, 972, 973, 991, 1001, 1018, 1030, 1074, 1082, 1099, 1110, 1122, 1134, 1140, 1145, 1164, 1165, 1174, 1180, 1194, 1216, 1229, 1247, 1250, 1264, 1279, 1294, 1311, 1312, 1317, 1330, 1335, 1343, 1357, 1359, 1366, 1383, 1400, 1417, 1421, 1432, 1455, 1459, 1461, 1467, 1477, 1481, 1487, 1490, 1501, 1510, 1521, 1562, 1638, 2972, 2988, 2998, 3019, 3028, 3033, 3044, 3048, 3056, 3067, 3096, 3107, 3110, 3115, 3118, 3119, 3121, 3130, 3132, 3170, 3194, 3279, 3308, 3661
Zero-point energy: 245.5 kcal/mol
Entropy at 298.15 K (vibrations below 60 cm^-1 counted as 60): 697.5 J/(mol K)
Rotational constants (GHz): 0.234, 0.155, 0.148

48
CP(C)[C@@H]1[C@H]2COCC[C@@H]2[C@H]1[C@](O)(OCc1ncco1)S(C)(=O)=O
H 2.7239 0.7183 -1.5794
H 2.6916 -1.7311 -0.4061
H 3.0560 0.8096 1.4259
H -0.6057 1.7722 -5.4917
H -0.2680 -1.4789 -2.9999
H 0.7913 -0.7607 4.1747
C -2.6322 -1.3683 0.9163
O -0.1160 -3.4194 -0.0656
H -1.5704 0.1843 -0.1079
H -2.5352 -1.9939 1.8046
S 0.4925 -2.5437 -1.0223
C 0.0654 -0.6603 0.9767
C 0.1615 1.8831 -4.7500
H 3.5499 1.9044 2.7352
H 2.1447 -0.6661 -2.5393
C -1.3846 0.5052 1.9821
H -2.7915 -2.0284 0.0613
H 1.1288 3.8465 -4.8257
C 0.0936 0.7764 1.6253
O 1.7056 -2.9518 -1.6979
C 1.8606 0.2812 -2.0752
O 0.7883 0.0914 -1.1487
O 0.3851 0.8154 -3.9265
H 0.2537 -1.4301 1.7236
C 1.0152 2.8669 -4.4003
H -4.7479 -0.9735 1.2609
C 1.3799 1.2318 -3.1046
H -1.0009 -3.0842 -2.6782
H -3.9675 0.1165 0.1034
H -1.5513 -1.6511 -1.7641
H -1.4046 -0.1030 2.8932
C -2.5951 1.3983 2.0165
H 2.3797 -0.1035 4.5452
H 2.5945 2.5275 1.3934
C 2.7518 1.6600 2.0344
C -1.4490 -0.4385 0.7872
N 1.7948 2.4318 -3.3336
C 0.9552 -0.9341 -0.2092
H -2.6494 2.0487 2.8865
H 0.1530 1.5146 0.8212
H -2.6603 2.0081 1.1066
O 2.2638 -1.1090 0.2039
H 2.1259 -0.9684 3.0159
C -0.7053 -2.1285 -2.2495
O -3.7228 0.5243 2.1113
C 1.6718 -0.2890 3.7379
P 1.2142 1.3199 2.9800
C -3.8347 -0.4205 1.0526

**CP(C)[C@@H]1[C@@H]2NC[C@@H]2[C@H](CSc2ccccc2)C[C@H]1[Si](C)(C)C, C19H32NPSSi**

Harmonic vibrations (cm^-1): 17, 31, 35, 42, 46, 53, 71, 109, 121, 146, 148, 156, 168, 176, 182, 190, 193, 200, 205, 214, 218, 220, 238, 244, 256, 281, 283, 302, 325, 352, 365, 392, 406, 418, 469, 489, 513, 549, 577, 624, 637, 674, 677, 688, 694, 698, 703, 706, 713, 728, 750, 759, 765, 770, 780, 822, 826, 828, 851, 856, 858, 867, 876, 882, 911, 918, 933, 955, 964, 967, 976, 985, 1002, 1014, 1016, 1028, 1046, 1070, 1075, 1096, 1102, 1120, 1133, 1144, 1148, 1154, 1172, 1180, 1201, 1214, 1222, 1251, 1262, 1272, 1284, 1285, 1292, 1295, 1308, 1312, 1321, 1326, 1334, 1351, 1351, 1360, 1373, 1378, 1388, 1409, 1455, 1458, 1460, 1462, 1467, 1470, 1470, 1474, 1475, 1476, 1478, 1485, 1515, 1516, 1524, 1621, 1634, 2981, 2997, 3009, 3017, 3021, 3022, 3023, 3023, 3024, 3025, 3039, 3055, 3064, 3073, 3089, 3097, 3097, 3101, 3101, 3103, 3108, 3108, 3113, 3120, 3132, 3132, 3178, 3182, 3192, 3198, 3209, 3540
Zero-point energy: 295.8 kcal/mol
Entropy at 298.15 K (vibrations below 60 cm^-1 counted as 60): 728.5 J/(mol K)
Rotational constants (GHz): 0.301, 0.154, 0.131

55
CP(C)[C@@H]1[C@@H]2NC[C@@H]2[C@H](CSc2ccccc2)C[C@H]1[Si](C)(C)C
H 0.7408 0.3708 1.3680
H 0.4522 -2.9068 -2.4546
C -1.1103 -0.0565 2.2466
H 0.8673 0.5511 4.3601
H -2.1225 -1.6791 0.0374
H -0.9259 0.5496 3.1394
C -2.7731 0.8456 -1.1383
H 1.4341 1.0718 -1.2282
H 0.3052 -1.2269 -2.9723
C -2.0422 0.6863 1.2535
C 0.0090 1.5801 -3.9753
N -2.1756 -1.0721 2.4505
H 2.9836 0.3750 -1.6772
H -3.1239 1.8474 -0.8846
C 1.2987 3.5027 -3.2998
H -3.8506 -0.6704 1.1385
C 0.9695 -1.9460 -2.4916
H 0.8433 -2.8349 4.6793
H -0.3350 -3.0020 3.3724
H -2.3516 -1.3169 3.4149
H 1.8485 -2.0676 -3.1279
H -3.6346 0.1785 -1.0665
C 1.7587 0.0662 3.9592
C -1.6640 0.3968 -0.1945
H 3.3229 -2.2376 0.7004
C 1.1159 2.4049 -4.1335
H 2.3582 -0.2970 4.7939
S -2.3410 0.7852 -2.8956
H -1.2213 -1.3098 -1.4161
H 2.1684 4.1337 -3.4117
C -0.7652 2.9685 -2.1655
H -0.7757 0.9964 -0.4189
H 3.6516 -2.5802 -1.0069
C -3.1815 -0.1719 1.8423
C 0.2049 -0.5448 1.6551
C -1.3030 -1.0752 -0.3559
H -0.0862 -2.4706 0.7237
H 2.3523 0.8032 3.4187
H -1.4959 3.2058 -1.4051
C 2.1949 0.3501 -0.9220
H 0.4853 4.6305 -1.6637
H 2.4935 -3.5609 -0.1076
H -2.1399 1.7595 1.4186
C -0.9421 1.8565 -2.9905
H -0.4412 -1.6316 4.4978
C 2.8732 -2.5460 -0.2413
C 0.2429 -2.2858 3.9547
C 0.3551 3.7782 -2.3161
Si 1.5083 -1.3890 -0.7849
H 1.8444 2.1774 -4.8991
H -0.1185 0.7121 -4.6083
C 0.0085 -1.4289 0.3932
P 1.3780 -1.3505 2.8505
H -3.7814 0.3825 2.5674
H 2.6330 0.6928 0.0174

**CP(C)[C@@H]1C[C@@H](B(O)O)C[C@@H]2C[C@@]21N, C9H19BNO2P**

Harmonic vibrations (cm^-1): 26, 52, 68, 84, 126, 157, 184, 200, 209, 214, 226, 237, 245, 279, 292, 337, 342, 434, 442, 462, 505, 540, 547, 592, 618, 681, 689, 698, 728, 754, 799, 828, 852, 858, 862, 879, 922, 925, 944, 965, 972, 986, 1008, 1021, 1036, 1057, 1063, 1091, 1124, 1141, 1164, 1189, 1211, 1230, 1255, 1292, 1311, 1316, 1330, 1342, 1361, 1366, 1388, 1418, 1424, 1434, 1460, 1465, 1474, 1480, 1488, 1500, 1505, 1654, 2999, 3009, 3021, 3023, 3026, 3034, 3053, 3069, 3110, 3120, 3123, 3123, 3138, 3139, 3213, 3480, 3571, 3850, 3879
Zero-point energy: 177.7 kcal/mol
Entropy at 298.15 K (vibrations below 60 cm^-1 counted as 60): 525.3 J/(mol K)
Rotational constants (GHz): 0.864, 0.443, 0.332

33
CP(C)[C@@H]1C[C@@H](B(O)O)C[C@@H]2C[C@@]21N
B -1.8695 -2.3475 1.2991
H 0.7065 1.5527 0.9196
H -0.5079 -1.7721 -0.3099
N -0.0591 2.6225 -1.1088
H 2.9381 1.0630 1.7650
H -2.7632 -1.2114 -1.1872
O -3.1440 -2.1814 1.7493
C -0.3144 1.2120 -0.8998
H 2.3670 1.2011 -2.0788
H 0.1697 -0.7398 1.9342
H -2.3594 1.3340 -1.6850
H -1.1784 0.3631 1.7395
H 0.0080 -0.6090 -2.1372
C -0.4307 0.3794 -2.1436
H -3.4001 -2.8819 2.3534
H 3.9331 -0.3386 1.3268
H -3.0297 -0.1295 0.1647
H 3.8805 0.7846 -1.2666
C 2.8478 1.0955 -1.1086
C -0.4531 -0.2414 1.1859
H -0.5391 3.1662 -0.4008
C -1.6516 0.6173 -1.2849
O -1.1783 -3.4400 1.7526
C -2.2603 -0.5226 -0.5037
C -1.2301 -1.2693 0.3450
H 2.8295 2.0633 -0.6078
P 1.9976 -0.1994 -0.1269
H -0.2972 -3.5007 1.3826
H -0.3672 0.8943 -3.0930
H -0.4311 2.9168 -2.0031
H 2.4535 -0.5759 2.2473
C 2.9108 0.0165 1.4558
C 0.4221 0.6784 0.3250

**CP(C)[C@@H]1C[C@@H](B(O)O)C[C@H]2C[C@]21N, C9H19BNO2P**

Harmonic vibrations (cm^-1): 11, 53, 56, 81, 124, 168, 194, 208, 216, 236, 245, 269, 284, 292, 346, 370, 393, 404, 437, 474, 509, 532, 547, 591, 600, 676, 688, 711, 722, 732, 807, 826, 842, 850, 875, 894, 902, 922, 928, 946, 965, 978, 1001, 1019, 1036, 1044, 1082, 1098, 1134, 1139, 1174, 1200, 1231, 1248, 1266, 1292, 1311, 1312, 1314, 1329, 1348, 1371, 1373, 1408, 1420, 1429, 1468, 1469, 1478, 1484, 1490, 1497, 1517, 1654, 2983, 2984, 3018, 3023, 3024, 3048, 3066, 3094, 3108, 3109, 3128, 3132, 3140, 3174, 3236, 3478, 3569, 3849, 3890
Zero-point energy: 178.1 kcal/mol
Entropy at 298.15 K (vibrations below 60 cm^-1 counted as 60): 519.6 J/(mol K)
Rotational constants (GHz): 0.830, 0.456, 0.340

33
CP(C)[C@@H]1C[C@@H](B(O)O)C[C@H]2C[C@]21N
H 2.9449 1.9031 -1.2003
H 2.5240 1.9422 -2.9230
C 0.6541 0.6937 0.1644
H -2.7248 1.4540 0.4899
O -1.6517 -3.7998 -0.0372
O -0.2823 -3.3354 1.7938
H -0.5771 0.9914 2.6487
H 2.8954 -0.6986 -1.1811
C -1.8600 0.9081 0.8390
C -0.5496 1.5697 0.4955
H -2.1449 -0.9158 1.9260
C -2.0071 -0.6038 0.8868
H 2.4588 -0.7218 -2.8991
C 2.0623 -0.7566 -1.8843
C -0.8079 -1.3656 0.2864
C 0.4968 -0.7136 0.7491
H 1.3563 -1.3269 0.4815
H 1.5550 -1.7114 -1.7580
H -0.8712 -1.2636 -0.8050
C -1.0570 1.6143 1.9071
H -0.7830 2.6777 -1.1966
H -2.9185 -0.8870 0.3572
H 1.5537 1.1581 0.5883
H 0.5038 -0.6656 1.8404
B -0.9155 -2.8889 0.6735
H -0.4504 -4.2678 1.9480
H -2.0633 -3.4228 -0.8145
H 0.1050 3.4212 -0.0375
C 2.1218 1.9958 -1.9113
N -0.6989 2.8271 -0.1980
P 0.8874 0.6456 -1.6974
H -1.4128 2.5714 2.2563
H 1.6566 2.9716 -1.7887

**CP(C)[C@@H]1C[C@@H](Br)NC[C@@H]1C(=O)c1nc(C=O)n(/C=N/O)c1N, C13H19BrN5O3P**

Harmonic vibrations (cm^-1): 16, 24, 42, 64, 70, 72, 93, 99, 116, 126, 138, 146, 156, 195, 201, 211, 221, 230, 242, 258, 272, 287, 311, 316, 323, 352, 366, 369, 378, 388, 391, 400, 429, 470, 491, 500, 562, 609, 639, 670, 681, 692, 717, 728, 734, 738, 779, 802, 829, 832, 853, 869, 873, 898, 929, 941, 953, 971, 983, 999, 1004, 1020, 1035, 1057, 1089, 1115, 1130, 1160, 1198, 1219, 1239, 1244, 1267, 1281, 1302, 1303, 1316, 1322, 1331, 1354, 1365, 1376, 1378, 1407, 1413, 1437, 1464, 1472, 1473, 1474, 1479, 1489, 1491, 1504, 1515, 1522, 1557, 1643, 1673, 1703, 1732, 3000, 3004, 3019, 3023, 3034, 3048, 3078, 3100, 3104, 3108, 3111, 3126, 3130, 3131, 3199, 3524, 3532, 3687, 3843
Zero-point energy: 206.4 kcal/mol
Entropy at 298.15 K (vibrations below 60 cm^-1 counted as 60): 689.7 J/(mol K)
Rotational constants (GHz): 0.416, 0.089, 0.083

42
CP(C)[C@@H]1C[C@@H](Br)NC[C@@H]1C(=O)c1nc(C=O)n(/C=N/O)c1N
C -2.0300 0.8219 -2.0129
H -2.5412 -3.4658 -1.1264
O -1.2935 -5.0135 -1.5380
C 0.2581 -1.2716 0.4615
H -2.1447 -0.1164 -1.4723
H 3.2762 -2.7212 0.4096
H 0.9759 4.1571 2.3566
N 2.7289 -4.5227 -0.5131
H -1.4997 3.6986 -2.1628
H -1.6971 2.6296 0.1112
O 1.4900 0.4037 1.4792
C 0.3924 0.0479 1.0362
H -0.7178 2.9631 -3.5763
C -0.7213 2.1294 0.1030
H -2.0806 0.6060 -3.0800
N -0.0474 2.4721 2.9447
H 1.3261 2.6690 0.4977
C -1.0279 1.4881 2.5144
P -0.3926 1.5638 -1.6355
C 0.3357 3.1291 0.5635
C 1.4729 -4.4295 -0.7079
N -0.8879 -1.8278 -0.0352
C -0.5642 -3.0104 -0.4923
H 4.1250 -5.7229 -0.7936
H -2.8469 1.4974 -1.7507
H 0.2616 3.7995 -2.3788
H -1.0219 0.6728 3.2371
C -0.8230 0.9437 1.0897
C 1.3289 -2.1619 0.2976
N 0.8034 -3.2708 -0.3129
H 0.8589 -5.1915 -1.1697
H 0.8489 2.0225 3.0879
O 3.1849 -5.7543 -0.9839
H 2.8370 -1.1224 1.0607
C -0.6128 3.1652 -2.5106
Br -1.4003 4.7833 2.1288
C -1.5334 -3.9044 -1.0996
C 0.1467 3.5447 2.0168
N 2.6053 -2.0126 0.6475
H 0.3309 4.0145 -0.0704
H -1.6910 0.3397 0.8224
H -2.0125 1.9570 2.5569